Computed conformers of C#CC[C@H]1O[C@@H]1[SiH3] (gas phase, atoms numbered as in the SMILES, hydrogens last, ±0.4 kJ/mol)

conformer	shape	relative energy (kJ/mol)
1	C2-C3-C4-O5 -162°	0.00
2	C2-C3-C4-O5 83°	3.13